Conformers of CN1[C@@](Cl)(C(F)(F)F)[C@@H](NN)C[C@@]1(O)Cl, calculated (isolated molecules, atoms numbered as in the SMILES, hydrogens last, ±0.1 kcal/mol)

conformer  shape                                                                               ΔE (kcal/mol)
1          N2-C3-C5-F6 -72°; C3-C9-N10-N11 68°; C9-N10-N11-H21 -88°; C12-C13-O14-H25 164°      0.00
2          N2-C3-C5-F6 166°; C3-C9-N10-N11 176°; C9-N10-N11-H21 146°; C12-C13-O14-H25 -57°     0.64
3          N2-C3-C5-F6 45°; C3-C9-N10-N11 -177°; C9-N10-N11-H21 -34°; C12-C13-O14-H25 -59°     1.53
4          N2-C3-C5-F6 -176°; C3-C9-N10-N11 -176°; C9-N10-N11-H21 -155°; C12-C13-O14-H25 176°  1.87
5          N2-C3-C5-F6 -55°; C3-C9-N10-N11 -82°; C9-N10-N11-H21 -29°; C12-C13-O14-H25 175°     2.26